Computed tautomeric equilibria (gas phase, 298.15 K, from a machine-learned potential, ±1.7 kJ/mol)

| tautomer A | tautomer B | ΔH (A to B) (kJ/mol) | ΔG (A to B) (kJ/mol) | B at equilibrium (%) |
| --- | --- | --- | --- | --- |
| CCCN(C)C(O)=CN | CCCN(C)C(=O)CN | -96.5 | -99.2 | >99 |
| CCCN(C)C(O)C=N | CCCN(C)C(=O)CN | -88.2 | -91.4 | >99 |